**Computed geometry (gas phase, Å, at the energy minimum)**

**C[N@@]1C[C@]1(OCCCO)O[C@](NN)(n1ccnn1)P(C)C, C11H23N6O3P**

44
C[N@@]1C[C@]1(OCCCO)O[C@](NN)(n1ccnn1)P(C)C
H -1.180 1.895 -0.458
H -0.803 3.895 0.927
N -1.272 -1.734 0.969
H -1.753 2.957 4.155
O -1.737 3.013 3.199
N 1.862 -0.880 1.335
H 2.787 -0.498 1.196
H -0.899 -1.262 -3.264
C -1.215 -1.735 2.428
N 3.394 1.635 -1.368
H -0.681 -3.179 -1.467
H 0.235 1.485 -2.224
C 1.249 1.412 -1.883
H -3.077 -0.494 1.050
C -1.032 -0.496 0.289
H 0.822 -4.085 -1.157
P 1.289 -2.079 -2.464
C -0.390 2.938 1.250
C 0.272 -3.498 -1.890
N 1.555 -1.596 0.143
C 2.332 2.246 -1.959
H -1.609 -0.815 2.867
H 0.638 2.876 0.886
C -1.209 1.831 0.630
N 1.714 0.322 -1.229
H -2.863 -1.477 -0.495
C 0.997 -0.933 -0.987
O -0.646 0.582 1.051
H -0.179 -1.856 2.739
H 0.087 -4.137 -2.753
H 1.223 -0.102 1.462
H 0.464 -0.387 -4.006
H -2.246 1.881 0.963
H 0.981 -2.393 0.375
C -2.411 -1.007 0.366
H 0.037 1.938 3.103
C 0.106 -1.359 -3.669
O -0.404 -0.580 -0.944
H 0.225 3.700 3.156
N 3.021 0.464 -0.938
H 0.087 -2.018 -4.538
C -0.388 2.885 2.762
H -1.797 -2.582 2.784
H 2.413 3.227 -2.390

Rotational constants (GHz): 0.393, 0.248, 0.190

**N[C@@H]1C[C@@H](CO)CO1, C5H11NO2**

19
N[C@@H]1C[C@@H](CO)CO1
H -0.825 -0.854 1.897
H -1.698 1.877 1.424
C -0.790 0.251 -1.036
C -0.869 0.032 1.265
C 0.669 0.288 -0.602
H 0.559 1.640 1.095
C 1.352 -1.040 -0.852
H -2.569 0.695 2.137
H 1.224 1.070 -1.121
C 0.524 0.570 0.894
H 1.785 -2.105 -2.428
H 1.306 0.102 1.490
O -1.459 -0.405 0.033
H 0.775 -1.841 -0.379
H 2.352 -1.024 -0.409
N -1.629 1.028 1.970
H -0.958 -0.321 -1.944
H -1.178 1.266 -1.176
O 1.429 -1.233 -2.258

Rotational constants (GHz): 4.951, 1.263, 1.154

**OCc1ncccc1C1CC1, C9H11NO**

22
OCc1ncccc1C1CC1
H -1.706 0.858 3.154
C -0.213 2.180 -1.571
H -0.916 2.097 1.131
C 0.543 1.047 -0.942
C 0.305 -0.984 0.506
H 0.795 -3.186 0.775
O 1.243 -3.131 -0.082
H 2.081 -1.337 -0.624
H 0.357 2.992 -1.994
H 0.592 -1.755 -1.460
H -1.152 2.468 -1.123
C -0.165 0.844 -2.258
H -1.066 0.249 -2.242
H 0.439 0.744 -3.147
C -1.135 0.360 2.384
C -0.696 1.045 1.255
N -0.108 -1.643 1.584
H 1.623 1.106 -1.009
H -1.136 -1.554 3.365
C 1.096 -1.798 -0.490
C -0.817 -0.981 2.505
C 0.035 0.377 0.284

Rotational constants (GHz): 1.479, 1.038, 0.637

**c1cc2c(ccc3oncc32)cn1, C10H6N2O**

19
c1cc2c(ccc3oncc32)cn1
H 1.321 1.419 -1.878
C -0.912 0.497 0.524
C -0.595 -1.750 1.434
H 2.647 -1.032 -1.751
C 0.187 0.371 -0.356
C -0.287 2.594 -1.112
N -1.345 2.734 -0.276
C -1.282 -0.569 1.403
H -2.133 -0.420 2.055
C 0.893 -0.862 -0.317
H -2.478 1.833 1.169
C 0.498 -1.857 0.549
C 2.013 -1.442 -0.982
C -1.630 1.713 0.503
H -0.075 3.448 -1.741
H -0.863 -2.562 2.093
O 1.294 -2.931 0.427
C 0.490 1.464 -1.188
N 2.256 -2.650 -0.556

Rotational constants (GHz): 1.958, 0.662, 0.495

**CCOCC(F)(F)[C@@H]1[C@@H](C)c2c(cnn2C(F)(F)F)C[C@@]1(C)C=O, C15H19F5N2O2**

43
CCOCC(F)(F)[C@@H]1[C@@H](C)c2c(cnn2C(F)(F)F)C[C@@]1(C)C=O
C 1.757 -0.525 1.342
H -2.918 -1.623 -0.273
H 1.099 -2.772 -0.392
F -1.028 -1.931 -1.632
N -2.601 3.531 1.402
H -1.203 3.742 2.918
C -1.808 0.239 -0.142
C -1.093 1.866 1.679
H 0.828 1.601 2.580
H 1.217 -2.559 -2.159
H 4.136 -2.231 -2.826
C -1.570 3.121 2.118
C 1.217 -2.040 -1.198
F -3.774 1.892 -1.429
H 0.514 2.117 -0.498
C -3.930 2.654 -0.352
C -0.437 -0.474 0.107
F -4.125 3.899 -0.733
H 2.760 -0.062 1.379
H 4.913 -3.390 -1.740
H -3.929 -0.219 0.069
H 3.247 -3.644 -2.242
H -1.893 0.458 -1.205
C 1.280 1.466 -0.083
C -1.893 1.516 0.628
H -0.245 0.217 2.753
H 1.852 1.041 -0.901
O 1.563 -1.619 1.819
C 0.061 1.014 2.071
C -2.965 -0.683 0.270
F -5.029 2.241 0.278
C 3.532 -2.077 -0.766
H -0.618 -1.310 0.789
H 1.946 2.082 0.524
H -2.907 -0.892 1.339
C 0.663 0.375 0.790
H 3.330 -2.726 0.092
C 0.002 -1.130 -1.203
O 2.382 -1.277 -1.023
N -2.780 2.554 0.475
C 3.976 -2.883 -1.970
F 0.161 -0.191 -2.178
H 4.308 -1.369 -0.480

Rotational constants (GHz): 0.510, 0.145, 0.129

**CCOCC(F)(F)[C@@H]1[C@@H](C)c2c(cnn2C(F)(F)F)C[C@]1(C)C=O, C15H19F5N2O2**

43
CCOCC(F)(F)[C@@H]1[C@@H](C)c2c(cnn2C(F)(F)F)C[C@]1(C)C=O
F -3.106 -0.868 -0.670
F 4.726 -0.974 0.791
O -0.869 0.065 1.891
C 0.676 -2.576 -1.156
F 2.823 -1.938 1.083
H -1.390 1.861 2.757
H 0.128 1.120 3.273
C -1.918 -0.896 0.005
H -1.529 0.927 5.085
H 0.638 1.702 0.344
H -1.072 -0.981 -1.902
H 3.398 1.904 -2.620
C 0.375 1.240 -2.334
N 3.842 0.381 -1.286
H -1.144 -0.681 4.459
C -0.738 1.014 -1.283
H 1.580 -3.083 -0.826
H -0.175 -3.197 -0.897
H -2.840 -0.608 1.877
C 3.678 -1.480 0.174
C -0.357 1.883 -0.088
C 1.716 -0.351 -0.957
C -2.053 1.507 -1.878
H -2.529 0.904 0.993
H -2.344 0.873 -2.714
H -1.925 2.527 -2.238
C -0.782 -0.511 -0.956
C 1.668 0.690 -1.843
H 0.460 2.310 -2.537
F 4.092 -2.520 -0.549
H 0.061 0.767 -3.269
O -1.056 2.775 0.334
H 0.562 -1.278 0.567
C -1.609 0.273 4.218
H -2.668 0.107 4.027
H -2.863 1.517 -1.156
N 3.042 -0.496 -0.627
F -1.758 -2.199 0.384
C 3.009 1.105 -2.010
C 0.557 -1.184 -0.516
C -0.914 0.916 3.035
H 0.722 -2.477 -2.241
C -2.115 -0.072 1.260

Rotational constants (GHz): 0.341, 0.184, 0.166